## Calculated isomers (gas phase, 298.15 K, ±0.2 kcal/mol)

### C7H6FNO

isomer	relative enthalpy (kcal/mol)
F[C@H]1O[C@H]1c1ccncc1	0.7
F[C@H]1O[C@@H]1c1ccncc1	0.0

### C6H9NOS

isomer	relative enthalpy (kcal/mol)
C#CC/N=C(/CS)OC	4.2
C#CC/N=C(\CS)OC	0.0

### C9H16O

isomer	relative enthalpy (kcal/mol)
CC[C@H]1CCC(=O)[C@H](C)C1	1.4
CC[C@H]1CCC(=O)[C@@H](C)C1	0.0

### C18H34N2O4

isomer	relative enthalpy (kcal/mol)
CC(=O)[C@]1(CCO)C[C@H](CN)C[C@@H](N[C@]2(O)CCCCOCC2)C1	1.9
CC(=O)[C@]1(CCO)C[C@H](CN)C[C@H](N[C@]2(O)CCCCOCC2)C1	0.6
CC(=O)[C@]1(CCO)C[C@H](CN)C[C@H](N[C@@]2(O)CCCCOCC2)C1	0.0

### C14H19N

isomer	relative enthalpy (kcal/mol)
CN(C)/C(=C\Cc1ccccc1)C1CC1	2.0
CN(C)/C(=C/Cc1ccccc1)C1CC1	0.0

### C17H26NO3P

isomer	relative enthalpy (kcal/mol)
CC(=O)c1cc(O[C@H](C)P(C)C)ccc1O[C@@H]1CCCCN1	1.8
CC(=O)c1cc(O[C@H](C)P(C)C)ccc1O[C@H]1CCCCN1	0.0